Enthalpies of isomers, calculated (isolated molecules, 298.15 K, machine-learned potential, ±0.3 kcal/mol)

**C14H23BrClNO4S2**

isomer: ΔH relative to the lowest isomer listed (kcal/mol)
CC(C)(C)[C@H]1S[C@H](C(=O)N[C@@H]2C[C@@H]2S(C)(=O)=O)[C@H](Cl)[C@@]1(Br)CO: 0.9
CC(C)(C)[C@H]1S[C@H](C(=O)N[C@@H]2C[C@@H]2S(C)(=O)=O)[C@H](Cl)[C@]1(Br)CO: 0.3
CC(C)(C)[C@H]1S[C@H](C(=O)N[C@@H]2C[C@H]2S(C)(=O)=O)[C@@H](Cl)[C@]1(Br)CO: 0.0
CC(C)(C)[C@H]1S[C@H](C(=O)N[C@@H]2C[C@H]2S(C)(=O)=O)[C@@H](Cl)[C@@]1(Br)CO: 2.0

**C8H10S2**

C#C[C@H]1CC[C@@H]2SCS[C@H]12: 0.0
C#C[C@H]1CC[C@@H]2SCS[C@@H]12: 7.6
C#C[C@H]1CC[C@H]2SCS[C@@H]12: 1.1
C#C[C@H]1CC[C@H]2SCS[C@H]12: 6.6